Calculated bond lengths and angles of C1CC[C@H]2CC[C@H]2C1 (gas phase, atoms numbered as in the SMILES, hydrogens last)

bond: length (Å)
- C1-C2: 1.525
- C2-C3: 1.524
- C3-C4: 1.528
- C4-C5: 1.547
- C5-C6: 1.547
- C6-C7: 1.546
- C7-C8: 1.518
- C8-C1: 1.526
- C7-C4: 1.553
- C1-H9: 1.094
- C1-H10: 1.091
- C2-H11: 1.095
- C2-H12: 1.091
- C3-H13: 1.091
- C3-H14: 1.094
- C4-H15: 1.091
- C5-H16: 1.089
- C5-H17: 1.089
- C6-H18: 1.090
- C6-H19: 1.088
- C7-H20: 1.092
- C8-H21: 1.094
- C8-H22: 1.093

angle: value (degrees)
- C2-C1-C8: 110.7
- C1-C2-C3: 109.9
- C2-C3-C4: 112.3
- C3-C4-C5: 112.2
- C3-C4-C7: 112.7
- C5-C4-C7: 87.5
- C4-C5-C6: 88.2
- C5-C6-C7: 87.8
- C6-C7-C8: 121.6
- C6-C7-C4: 88.0
- C8-C7-C4: 118.8
- C7-C8-C1: 112.8